# Proton affinities (computed, gas phase, 298.15 K, from a machine-learned potential, ±0.02 eV)

## CCC(O)=CC(C)=O

| ion formed | atom | proton affinity (eV) |
| --- | --- | --- |
| CCC(O)=CC(C)=[OH+] | O | 9.028 |

## C#CC1CCCC(N)O1

| ion formed | atom | proton affinity (eV) |
| --- | --- | --- |
| C#CC1CCCC([NH3+])O1 | N | 9.445 |

## OC1OC1OC(F)(F)F

| ion formed | atom | proton affinity (eV) |
| --- | --- | --- |
| [OH2+]C1OC1OC(F)(F)F | O | 7.345 |
| OC1OC1[OH+]C(F)(F)F | O | 7.134 |

## COC(=O)C1=NCCO1

| ion formed | atom | proton affinity (eV) |
| --- | --- | --- |
| COC(=O)C1=[NH+]CCO1 | N | 9.576 |
| COC(=[OH+])C1=NCCO1 | O | 8.752 |
| C[OH+]C(=O)C1=NCCO1 | O | 8.029 |
| COC(=O)C1=NCC[OH+]1 | O | 7.967 |

## OC1=NNCC1

| ion formed | atom | proton affinity (eV) |
| --- | --- | --- |
| OC1=N[NH2+]CC1 | N | 9.456 |
| OC1=[NH+]NCC1 | N | 9.315 |
| [OH2+]C1=NNCC1 | O | 7.404 |

## CCC(O)CBr

| ion formed | atom | proton affinity (eV) |
| --- | --- | --- |
| CCC([OH2+])CBr | O | 8.208 |